Acidities (computed, isolated molecules, 298.15 K, machine-learned potential, ±2 kJ/mol):

CON1CC(S(C)(=O)=O)CC1=O:

ion formed: atom, deprotonation enthalpy (kJ/mol)
- CON1CC(S(C)(=O)=O)[CH-]C1=O: C, 1447.8
- CON1C[C-](S(C)(=O)=O)CC1=O: C, 1489.0
- [CH2-]S(=O)(=O)C1CC(=O)N(OC)C1: C, 1489.2

OB(O)Cc1ccccc1:

- [O-]B(O)Cc1ccccc1: O, 1484.7

CCOCC#N:

- CCO[CH-]C#N: C, 1564.5

CS(=O)c1ccc[nH]1:

- CS(=O)c1ccc[n-]1: N, 1435.8
- [CH2-]S(=O)c1ccc[nH]1: C, 1537.4

CC(=O)Nc1csc(F)n1:

- CC(=O)[N-]c1csc(F)n1: N, 1437.9
- [CH2-]C(=O)Nc1csc(F)n1: C, 1522.8

O=[N+]([O-])c1cccc(S(=O)(=O)NCO)c1:

- O=[N+]([O-])c1cccc(S(=O)(=O)[N-]CO)c1: N, 1379.6

CC(C)(C)CC(=O)C=CCCO:

- CC(C)(C)[CH-]C(=O)C=CCCO: C, 1457.3
- CC(C)(C)CC(=O)C=CCC[O-]: O, 1527.4

C#Cc1c[nH]c(C=C)n1:

- C#Cc1c[n-]c(C=C)n1: N, 1409.4
- [C-]#Cc1c[nH]c(C=C)n1: C, 1569.0